Interaction energies, calculated (isolated molecules, molecules kept rigid in the shapes that they have in contact, zero with the same shapes far apart, ±0.1 kcal/mol):

methylamine, CN and cyclopentane, C1CCCC1, C···C

distance (Å): interaction energy (kcal/mol)
- 3.39: -0.8
- 3.59: -1.9
- 3.79: -2.2
- 3.99: -2.1
- 4.19: -1.8
- 4.49: -1.3
- 4.79: -0.9
- 5.29: -0.5
- 5.79: -0.3
- 6.79: -0.1
- 7.79: -0.1
- 9.79: 0.0

fluoroform, FC(F)F and benzonitrile, N#Cc1ccccc1, C···N

- 2.85: -2.3
- 3.05: -4.1
- 3.25: -4.5
- 3.45: -4.3
- 3.65: -3.8
- 3.95: -3.0
- 4.25: -2.4
- 4.75: -1.6
- 5.25: -1.1
- 6.25: -0.6
- 7.25: -0.4
- 9.25: -0.2

O=C/C=C/O and OC=O, O···H

- 1.35: -2.8
- 1.55: -10.0
- 1.75: -11.5
- 1.95: -10.8
- 2.15: -9.3
- 2.45: -7.0
- 2.75: -5.1
- 3.25: -3.1
- 3.75: -2.0
- 4.75: -0.9
- 5.75: -0.5
- 7.75: -0.2